Bond dissociation enthalpies of CC(=O)Nc1ccc(C(C)(C)C)nn1 (calculated, isolated molecules, 298.15 K, from a machine-learned potential, ±0.03 eV):

bond,radicals formed,bond dissociation enthalpy (eV)
C-H,CC(=O)Nc1[c]cc(C(C)(C)C)nn1 + hydrogen atom ([H]),4.880
C-N,CC([NH])=O + CC(C)(C)c1cc[c]nn1,4.863
C-H,CC(=O)Nc1c[c]c(C(C)(C)C)nn1 + hydrogen atom ([H]),4.794
N-H,CC(=O)[N]c1ccc(C(C)(C)C)nn1 + hydrogen atom ([H]),4.572
C-H,[CH2]C(C)(C)c1ccc(NC(C)=O)nn1 + hydrogen atom ([H]),4.452
C-C,CC(=O)Nc1cc[c]nn1 + tert-butyl radical (C[C](C)C),4.270
C-H,[CH2]C(=O)Nc1ccc(C(C)(C)C)nn1 + hydrogen atom ([H]),4.258
C-C,methyl radical ([CH3]) + CC(C)(C)c1ccc(N[C]=O)nn1,3.866
C-N,acetyl radical (C[C]=O) + CC(C)(C)c1ccc([NH])nn1,3.806
C-C,C[C](C)c1ccc(NC(C)=O)nn1 + methyl radical ([CH3]),3.302